A distorted molecule: computed positions (Å), relaxed positions (Å), forces (eV/Å, ±0.009) and work on the way back, half of force times distance (eV); atoms in the order of the SMILES, hydrogens last

C=C[C@@H](c1ccccc1)[S@@](C)=O:

atom	x (Å)	y (Å)	z (Å)	x0 (Å)	y0 (Å)	z0 (Å)	Fx (eV/Å)	Fy (eV/Å)	Fz (eV/Å)	work (eV)
C1	-0.130	3.192	1.405	-0.160	3.197	1.420	-0.243	1.358	0.108	0.008
C2	0.105	1.880	1.426	0.044	1.880	1.429	-1.081	-0.164	-0.517	0.032
C3	-0.610	0.934	0.465	-0.619	0.940	0.471	0.784	-0.109	1.364	0.000
C4	0.339	0.041	-0.261	0.332	0.048	-0.268	-0.764	0.530	-1.114	0.008
C5	1.239	-0.767	0.416	1.236	-0.770	0.415	0.169	-0.421	0.698	0.000
C6	2.070	-1.633	-0.263	2.083	-1.616	-0.293	0.160	0.189	-1.231	0.021
C7	2.027	-1.639	-1.670	2.044	-1.652	-1.682	2.052	-1.857	0.004	0.029
C8	1.160	-0.839	-2.348	1.149	-0.837	-2.367	-1.353	1.027	-1.492	0.023
C9	0.275	0.016	-1.671	0.296	0.004	-1.662	1.001	-0.832	0.927	0.020
S10	-1.848	-0.033	1.495	-1.851	-0.021	1.470	-0.388	0.865	-1.251	0.021
C11	-2.390	-1.140	0.182	-2.387	-1.144	0.176	-0.086	0.241	-0.431	0.001
O12	-1.090	-0.861	2.421	-1.092	-0.840	2.445	0.714	-0.769	1.014	0.003
H13	-0.834	3.700	0.686	-0.822	3.660	0.700	0.859	-0.856	0.709	0.027
H14	0.345	3.883	2.134	0.334	3.842	2.131	-0.313	-0.685	-0.602	0.017
H15	0.723	1.422	2.185	0.705	1.433	2.160	0.168	0.056	-0.049	-0.001
H16	-1.215	1.498	-0.212	-1.236	1.506	-0.232	-0.416	0.424	-0.510	0.011
H17	1.266	-0.782	1.498	1.253	-0.764	1.494	-0.120	0.188	-0.035	0.003
H18	2.787	-2.259	0.241	2.773	-2.251	0.245	-0.045	-0.059	0.187	0.000
H19	2.750	-2.315	-2.246	2.706	-2.309	-2.227	-1.208	1.045	0.911	0.038
H20	1.095	-0.846	-3.452	1.114	-0.857	-3.447	0.272	-0.122	0.775	0.005
H21	-0.408	0.634	-2.226	-0.400	0.636	-2.198	-0.163	0.141	0.027	0.000
H22	-1.540	-1.743	-0.152	-1.543	-1.751	-0.139	-0.162	0.100	0.114	0.001
H23	-3.158	-1.766	0.631	-3.162	-1.766	0.617	-0.007	-0.030	-0.065	0.000
H24	-2.808	-0.561	-0.663	-2.794	-0.573	-0.658	0.168	-0.263	0.459	0.004

Sum of the work: 0.273 eV. Energy above the relaxed shape: 0.276 eV